Torsional profiles of COC[C@@H]1CC(=O)NC1=O, computed (isolated molecules, the rest relaxed at each angle, atoms numbered as in the SMILES, hydrogens last, from a machine-learned potential, ±0.4 kJ/mol):

C1-O2-C3-C4 angle (degrees): energy (kJ/mol)
0: 42
15: 36
30: 26
45: 16
60: 9
75: 7
90: 8
105: 7
120: 6
135: 5
150: 2
165: 0
180: 0
195: 2
210: 6
225: 9
240: 13
255: 16
270: 17
285: 18
300: 22
315: 29
330: 36
345: 41